# Conformers of Sc1cc(C2CC2)[nH]n1, computed (gas phase, atoms numbered as in the SMILES, hydrogens last, from a machine-learned potential, ±0.4 kJ/mol)

conformer: shape, energy above the lowest (kJ/mol)
1: H10-S1-C2-C3 -180°; C3-C4-C5-C6 56°, 0.0
2: H10-S1-C2-C3 4°; C3-C4-C5-C6 34°, 3.2
3: H10-S1-C2-C3 1°; C3-C4-C5-C6 126°, 3.3